Enthalpies of homolysis of NCCC(=O)c1cccc(O)c1, computed (isolated molecules, 298.15 K, from a machine-learned potential, ±0.5 kcal/mol)

bond: radicals formed; enthalpy of homolysis (kcal/mol)
C-H: NCCC(=O)c1cc[c]c(O)c1 + [H] (hydrogen atom); 114.1
C-H: NCCC(=O)c1[c]c(O)ccc1 + [H] (hydrogen atom); 113.3
C-H: NCCC(=O)c1[c]ccc(O)c1 + [H] (hydrogen atom); 112.9
C-H: NCCC(=O)c1c[c]cc(O)c1 + [H] (hydrogen atom); 112.9
C-O: NCCC(=O)c1c[c]ccc1 + [OH] (hydroxyl radical); 112.0
N-H: [NH]CCC(=O)c1cccc(O)c1 + [H] (hydrogen atom); 101.4
C-C: NCC[C]=O + Oc1c[c]ccc1; 98.9
C-H: NC[CH]C(=O)c1cccc(O)c1 + [H] (hydrogen atom); 93.4
C-H: N[CH]CC(=O)c1cccc(O)c1 + [H] (hydrogen atom); 93.1
O-H: NCCC(=O)c1cccc([O])c1 + [H] (hydrogen atom); 88.8
C-N: [NH2] (amino radical) + [CH2]CC(=O)c1cccc(O)c1; 86.9
C-C: [CH2]CN + O=[C]c1cccc(O)c1; 86.3
C-C: [CH2]N + [CH2]C(=O)c1cccc(O)c1; 78.3